## Computed electron affinities of radicals (isolated molecules, 298.15 K, ±2 kJ/mol)

radical: anion | electron affinity (kJ/mol)
- N#Cc1ccc(C([O])C=CC=O)cc1: N#Cc1ccc(C([O-])C=CC=O)cc1 | 322
- [NH]C(=O)C(=O)C=CC(O)CO: [NH-]C(=O)C(=O)C=CC(O)CO | 372
- NC(=O)C(=O)C=CC([O])CO: NC(=O)C(=O)C=CC([O-])CO | 292
- NC(=O)C(=O)C=CC(O)C[O]: NC(=O)C(=O)C=CC(O)C[O-] | 281
- [NH]C(=O)C(=O)C=CC(O)c1ccc(Cl)cc1: [NH-]C(=O)C(=O)C=CC(O)c1ccc(Cl)cc1 | 355
- NC(=O)C(=O)C=CC([O])c1ccc(Cl)cc1: NC(=O)C(=O)C=CC([O-])c1ccc(Cl)cc1 | 297
- [NH]C(=O)C(=O)C=CCO: [NH-]C(=O)C(=O)C=CCO | 339
- NC(=O)C(=O)C=CC[O]: NC(=O)C(=O)C=CC[O-] | 239